**Arch cut from potassium bromide, K17Br17, computed**

Root-mean-square spreads of the atoms along three axes (Å): as cut 8.1 × 3.2 × 1.5, relaxed 4.9 × 2.5 × 1.9

Energy released: 6.0 eV, ±2%

* * *

**Bracelet cut from different solids and heated, 1.5 ps at each temperature**

cut from,atoms,300 K,700 K,1100 K,1600 K,2200 K
silicon,H16Si12,holds its shape,holds its shape,holds its shape,holds its shape,holds its shape
silicon carbide,C7H20Si7,holds its shape,holds its shape,holds its shape,holds its shape,holds its shape
calcium oxide,Ca24O24,loses its shape without heat,loses its shape without heat,loses its shape without heat,loses its shape without heat,loses its shape without heat
diamond,C13H18,holds its shape,holds its shape,holds its shape,holds its shape,holds its shape
lithium fluoride,Li19F19,loses its shape without heat,loses its shape without heat,loses its shape without heat,loses its shape without heat,loses its shape without heat
table salt,Na17Cl17,loses its shape without heat,loses its shape without heat,loses its shape without heat,loses its shape without heat,loses its shape without heat
copper,Cu44,loses its shape without heat,loses its shape without heat,loses its shape without heat,loses its shape without heat,loses its shape without heat
silver,Ag38,loses its shape without heat,loses its shape without heat,loses its shape without heat,loses its shape without heat,loses its shape without heat
silver chloride,Ag20Cl20,loses its shape without heat,loses its shape without heat,loses its shape without heat,loses its shape without heat,loses its shape without heat
potassium bromide,K22Br22,loses its shape without heat,loses its shape without heat,loses its shape without heat,loses its shape without heat,loses its shape without heat
gold,Au50,loses its shape without heat,loses its shape without heat,loses its shape without heat,loses its shape without heat,loses its shape without heat
germanium,Ge10H16,holds its shape,holds its shape,holds its shape,holds its shape,holds its shape
cubic boron nitride,B7H20N7,holds its shape,holds its shape,holds its shape,bends but holds,loses a piece

* * *

**Heart cut from table salt, Na17Cl17, heated, 1.5 ps at each temperature**

| temperature (K) | bonds left from before heating | pieces | outcome |
| --- | --- | --- | --- |
| 300 | 100% | 1 | bends but holds |
| 700 | 97% | 1 | bends but holds |
| 1100 | 85% | 1 | bends but holds |
| 1600 | 69% | 1 | loses its order |
| 2200 | 33% | 1 | loses its order |

Relaxed (Å):
Cl (-4.73, -2.67, 6.27); Na (-3.96, -2.42, 8.70); Na (-4.49, -0.08, 6.43); Cl (-3.95, 0.15, 8.93); Na (-2.99, -2.57, 0.23); Cl (-2.60, -2.88, 2.79); Na (-2.16, -2.70, 5.46); Cl (-1.35, -2.79, 8.42); Cl (-3.04, 0.01, 0.12); Na (-2.46, -0.18, 2.70); Cl (-2.08, 0.13, 5.38); Na (-1.32, 0.14, 8.45); Cl (-0.51, -2.97, -0.51); Na (0.06, -2.87, 2.23); Cl (0.55, -2.90, 4.95); Na (1.32, -2.74, 7.55); Na (-0.43, -0.17, -0.42); Cl (0.15, -0.07, 2.22); Na (0.66, -0.10, 4.85); Cl (1.26, 0.02, 7.45); Na (2.06, -2.69, -0.84); Cl (2.76, -3.01, 1.66); Na (3.17, -2.72, 4.26); Cl (2.20, -2.80, 10.18); Na (-0.26, -2.33, 10.81); Cl (2.18, -0.12, -1.00); Na (2.75, -0.24, 1.58); Cl (3.36, -0.03, 4.17); Na (2.20, 0.04, 10.01); Cl (-0.25, 0.22, 10.93); Cl (3.98, -2.89, 6.76); Na (4.62, -2.48, 9.26); Na (3.90, -0.12, 6.76); Cl (4.74, 0.10, 9.26)